Calculated geometry of C=CCC/C(=N/C[SiH3])OC, C7H15NOSi (isolated molecules, Å, at the energy minimum)

Rotational constants (GHz): 1.676, 0.522, 0.431

25
C=CCC/C(=N/C[SiH3])OC
C 1.86 -3.29 2.01
C 1.02 -2.25 2.06
C 1.07 -1.08 1.14
C -0.22 -0.97 0.33
C -0.23 0.23 -0.59
N 0.74 1.04 -0.63
C 0.65 2.18 -1.52
Si -0.12 3.63 -0.60
O -1.33 0.42 -1.38
C -2.42 -0.49 -1.31
H 2.65 -3.33 1.27
H 1.78 -4.12 2.70
H 0.24 -2.25 2.82
H 1.20 -0.15 1.70
H 1.92 -1.16 0.47
H -0.35 -1.88 -0.27
H -1.08 -0.92 1.00
H 1.66 2.46 -1.82
H 0.07 1.98 -2.43
H -0.25 4.79 -1.50
H 0.73 4.00 0.55
H -1.46 3.25 -0.10
H -2.85 -0.51 -0.31
H -2.12 -1.49 -1.60
H -3.15 -0.11 -2.01